Conformers, calculated (gas phase, atoms numbered as in the SMILES, hydrogens last, machine-learned potential, ±0.1 kcal/mol)

**O=C(N[C@@H]1CCCNCC1)C1CCCC1**

| conformer | shape | relative energy (kcal/mol) |
| --- | --- | --- |
| 1 | O1-C2-N3-C4 3°; C2-N3-C4-C5 -161°; O1-C2-C11-C12 -64° | 0.00 |
| 2 | O1-C2-N3-C4 4°; C2-N3-C4-C5 -154°; O1-C2-C11-C12 -73° | 0.90 |
| 3 | O1-C2-N3-C4 0°; C2-N3-C4-C5 -157°; O1-C2-C11-C12 48° | 1.17 |
| 4 | O1-C2-N3-C4 -3°; C2-N3-C4-C5 -73°; O1-C2-C11-C12 77° | 1.46 |
| 5 | O1-C2-N3-C4 -4°; C2-N3-C4-C5 -80°; O1-C2-C11-C12 45° | 1.54 |

**CC(C)(C)c1ccc2ccc(CN)cc2n1**

| conformer | shape | relative energy (kcal/mol) |
| --- | --- | --- |
| 1 | C1-C2-C5-C6 1°; C10-C11-C12-N13 54°; C11-C12-N13-H32 65° | 0.00 |
| 2 | C1-C2-C5-C6 61°; C10-C11-C12-N13 75°; C11-C12-N13-H32 57° | 0.29 |
| 3 | C1-C2-C5-C6 43°; C10-C11-C12-N13 72°; C11-C12-N13-H32 -61° | 0.61 |
| 4 | C1-C2-C5-C6 57°; C10-C11-C12-N13 -134°; C11-C12-N13-H32 -64° | 1.10 |
| 5 | C1-C2-C5-C6 60°; C10-C11-C12-N13 107°; C11-C12-N13-H32 -59° | 1.47 |

**NCC1(C(=O)O)CCC1**

| conformer | shape | relative energy (kcal/mol) |
| --- | --- | --- |
| 1 | H10-N1-C2-C3 -170°; N1-C2-C3-C4 64°; C2-C3-C4-O5 144°; C3-C4-O6-H14 4°; hydrogen bond O6-H···N1 1.77 Å | 0.00 |
| 2 | H10-N1-C2-C3 74°; N1-C2-C3-C4 62°; C2-C3-C4-O5 146°; C3-C4-O6-H14 3°; hydrogen bond O6-H···N1 1.77 Å | 0.08 |
| 3 | H10-N1-C2-C3 -66°; N1-C2-C3-C4 58°; C2-C3-C4-O5 -124°; C3-C4-O6-H14 179° | 1.60 |
| 4 | H10-N1-C2-C3 -164°; N1-C2-C3-C4 -60°; C2-C3-C4-O5 153°; C3-C4-O6-H14 -176° | 2.30 |
| 5 | H10-N1-C2-C3 57°; N1-C2-C3-C4 -69°; C2-C3-C4-O5 66°; C3-C4-O6-H14 179°; hydrogen bond N1-H···O5 2.26 Å | 2.86 |

**O=S(=O)(NCC(F)(F)F)c1cccc(O)c1**

| conformer | shape | relative energy (kcal/mol) |
| --- | --- | --- |
| 1 | O1-S2-N4-C5 34°; S2-N4-C5-C6 105°; N4-C5-C6-F7 -64°; O1-S2-C10-C11 169°; C13-C14-O15-H23 -179° | 0.00 |
| 2 | O1-S2-N4-C5 37°; S2-N4-C5-C6 108°; N4-C5-C6-F7 -64°; O1-S2-C10-C11 168°; C13-C14-O15-H23 1° | 0.36 |
| 3 | O1-S2-N4-C5 163°; S2-N4-C5-C6 161°; N4-C5-C6-F7 57°; O1-S2-C10-C11 -143°; C13-C14-O15-H23 -180° | 0.58 |
| 4 | O1-S2-N4-C5 162°; S2-N4-C5-C6 161°; N4-C5-C6-F7 176°; O1-S2-C10-C11 45°; C13-C14-O15-H23 -179° | 0.76 |
| 5 | O1-S2-N4-C5 -161°; S2-N4-C5-C6 -161°; N4-C5-C6-F7 64°; O1-S2-C10-C11 135°; C13-C14-O15-H23 0° | 1.13 |

**C1=CC=CC(c2cccs2)C=C1**

| conformer | shape | relative energy (kcal/mol) |
| --- | --- | --- |
| 1 | C4-C5-C6-C7 120° | 0.00 |
| 2 | C4-C5-C6-C7 60° | 0.50 |
| 3 | C4-C5-C6-C7 116° | 2.89 |
| 4 | C4-C5-C6-C7 -64° | 3.73 |

**ON/C=C\c1ccc(N[C@@H]2CCCN2)nc1**

| conformer | shape | relative energy (kcal/mol) |
| --- | --- | --- |
| 1 | H17-O1-N2-C3 -127°; O1-N2-C3-C4 -146°; C3-C4-C5-C6 149°; C7-C8-N9-C10 166°; C8-N9-C10-C11 -175° | 0.00 |
| 2 | H17-O1-N2-C3 126°; O1-N2-C3-C4 150°; C3-C4-C5-C6 29°; C7-C8-N9-C10 -170°; C8-N9-C10-C11 -177° | 0.09 |
| 3 | H17-O1-N2-C3 126°; O1-N2-C3-C4 150°; C3-C4-C5-C6 29°; C7-C8-N9-C10 164°; C8-N9-C10-C11 -172° | 0.21 |
| 4 | H17-O1-N2-C3 -127°; O1-N2-C3-C4 -146°; C3-C4-C5-C6 149°; C7-C8-N9-C10 25°; C8-N9-C10-C11 171° | 0.69 |
| 5 | H17-O1-N2-C3 -126°; O1-N2-C3-C4 -148°; C3-C4-C5-C6 -30°; C7-C8-N9-C10 24°; C8-N9-C10-C11 171° | 0.79 |